Conformers, computed (gas phase, atoms numbered as in the SMILES, hydrogens last, from a machine-learned potential, ±0.1 kcal/mol)

**FCCn1ncc(Cl)n1**

{"conformer": "1", "shape": "F1-C2-C3-N4 -66°; C2-C3-N4-N5 115°", "energy_above_the_lowest_kcal_per_mol": 0.00}
{"conformer": "2", "shape": "F1-C2-C3-N4 -66°; C2-C3-N4-N5 -63°", "energy_above_the_lowest_kcal_per_mol": 0.21}
{"conformer": "3", "shape": "F1-C2-C3-N4 -180°; C2-C3-N4-N5 86°", "energy_above_the_lowest_kcal_per_mol": 0.41}

**FCN[C@@H]1N[C@H](CCc2ccccc2)CCO1**

{"conformer": "1", "shape": "F1-C2-N3-C4 -65°; C2-N3-C4-N5 -72°; N5-C6-C7-C8 173°; C6-C7-C8-C9 -60°; C7-C8-C9-C10 -69°; N3 on C4 equatorial; C7 on C6 equatorial", "energy_above_the_lowest_kcal_per_mol": 0.00}
{"conformer": "2", "shape": "F1-C2-N3-C4 64°; C2-N3-C4-N5 -176°; N5-C6-C7-C8 174°; C6-C7-C8-C9 -175°; C7-C8-C9-C10 -90°; N3 on C4 equatorial; C7 on C6 equatorial", "energy_above_the_lowest_kcal_per_mol": 0.30}
{"conformer": "3", "shape": "F1-C2-N3-C4 64°; C2-N3-C4-N5 -176°; N5-C6-C7-C8 163°; C6-C7-C8-C9 71°; C7-C8-C9-C10 60°; N3 on C4 equatorial; C7 on C6 equatorial", "energy_above_the_lowest_kcal_per_mol": 1.04}
{"conformer": "4", "shape": "F1-C2-N3-C4 64°; C2-N3-C4-N5 -176°; N5-C6-C7-C8 176°; C6-C7-C8-C9 -169°; C7-C8-C9-C10 145°; N3 on C4 equatorial; C7 on C6 equatorial", "energy_above_the_lowest_kcal_per_mol": 1.37}
{"conformer": "5", "shape": "F1-C2-N3-C4 64°; C2-N3-C4-N5 -177°; N5-C6-C7-C8 -50°; C6-C7-C8-C9 -65°; C7-C8-C9-C10 115°; N3 on C4 equatorial; C7 on C6 equatorial", "energy_above_the_lowest_kcal_per_mol": 1.51}